A distorted molecule, computed positions (Å), relaxed positions (Å), forces (eV/Å, ±0.009) and work on the way back, half of force times distance (eV). Atoms in the order of the SMILES, hydrogens last

**C=CCc1ccc(O)s1**

atom x y z x0 y0 z0 Fx Fy Fz work
C1 -0.547 1.336 -3.014 -0.532 1.388 -2.927 -7.496 5.856 12.964 0.660
C2 -0.810 0.369 -2.158 -0.668 0.345 -2.112 3.263 -0.775 -1.116 0.215
C3 -1.111 0.413 -0.766 -1.266 0.427 -0.738 -4.349 1.381 3.214 0.392
C4 -0.181 -0.023 0.454 -0.328 -0.044 0.332 -5.107 6.958 -11.151 0.983
C5 -0.563 -1.004 1.028 -0.527 -1.008 1.273 -2.535 -13.057 12.923 1.564
C6 0.552 -1.361 2.085 0.582 -1.189 2.156 0.844 5.166 -3.332 0.339
C7 1.685 -0.071 1.823 1.604 -0.344 1.849 -12.470 -10.616 0.806 1.965
O8 2.679 -0.023 2.405 2.820 -0.195 2.431 14.438 -1.119 9.719 1.240
S9 1.202 0.642 0.546 1.246 0.666 0.498 4.256 6.536 -4.450 0.279
H10 -0.201 1.218 -3.821 -0.087 1.284 -3.906 4.656 -1.309 -11.272 0.701
H11 -1.036 2.406 -2.572 -0.863 2.376 -2.633 1.775 -2.436 -1.869 0.247
H12 -0.312 -0.490 -2.506 -0.317 -0.633 -2.424 0.044 -1.985 -0.186 0.134
H13 -1.507 1.554 -0.574 -1.581 1.456 -0.548 0.497 -2.682 -0.133 0.111
H14 -1.998 -0.421 -0.608 -2.158 -0.201 -0.680 1.629 2.489 -0.263 0.153
H15 -1.646 -1.620 1.403 -1.444 -1.573 1.341 3.180 2.192 -2.258 0.443
H16 0.665 -2.039 2.910 0.616 -1.905 2.963 -0.127 -0.164 0.190 -0.003
H17 3.083 -0.895 3.216 2.903 -0.852 3.126 -2.498 3.566 -3.786 0.472

Sum of the work: 9.894 eV. Energy above the relaxed shape: 10.687 eV